## Enthalpies of isomers, computed (isolated molecules, 298.15 K)

### C6H7F2NO2S (±2 kJ/mol)

isomer: enthalpy above the lowest of these (kJ/mol)
- C=C[C@H](S/C=C\[N+](=O)[O-])C(F)F: 472.6
- CS[C@H]1C(=O)NC(=O)[C@@H]1C(F)F: 0.0

### C6H8ClN3O3S (±1 kJ/mol)

- C[C@](C(=O)O)(c1nnsn1)[C@@H](Cl)CO: 0.4
- C[C@](C(=O)O)(c1nnsn1)[C@H](Cl)CO: 0.0

### C5H8FNO2 (±0.8 kJ/mol)

- O=[N+]([O-])[C@H]1CCC[C@H]1F: 6.8
- O=[N+]([O-])[C@H]1CCC[C@@H]1F: 0.0

### C10H18O2 (±0.9 kJ/mol)

- CC(C)(C)[C@H]1CCC[C@@H](C=O)O1: 0.0
- CC(C)(C)[C@H]1CCC[C@H](C=O)O1: 4.1

### C8H11FO (±0.8 kJ/mol)

- O=C(/C=C/CF)CC1CC1: 0.0
- O=C(/C=C\CF)CC1CC1: 1.9

### C10H8F3NO2 (±1.1 kJ/mol)

- O=C[C@H](/C=C\OC(F)(F)F)c1ccncc1: 0.0
- O=C[C@H](/C=C/OC(F)(F)F)c1ccncc1: 4.1

### C12H9F3O3 (±3 kJ/mol)

- O=CCC(=O)/C=C(\O)c1ccc(C(F)(F)F)cc1: 0.0
- O=C/C=C/C(=O)OCc1ccc(C(F)(F)F)cc1: 29.5
- O=CCC(=O)C(=O)Cc1ccc(C(F)(F)F)cc1: 29.5

### C17H20NO4P (±1.4 kJ/mol)

- C[P@](C[C@H](O)[C@H]1CCCc2ccccc21)c1conc1C(=O)O: 0.0
- C[P@](C[C@@H](O)[C@@H]1CCCc2ccccc21)c1conc1C(=O)O: 1.2
- C[P@](C[C@H](O)[C@@H]1CCCc2ccccc21)c1conc1C(=O)O: 7.6
- C[P@](C[C@@H](O)[C@H]1CCCc2ccccc21)c1conc1C(=O)O: 2.9